**Calculated bond dissociation enthalpy by substituent (isolated molecules, 298.15 K, ±2 kJ/mol)**

| substituent | molecule | product | bond dissociation enthalpy (kJ/mol) |
| --- | --- | --- | --- |
| acetyl | CC(=O)C(O)C(=O)OCO | CC(=O)C(O)[C]=O + [O]CO | 409 |
| methoxycarbonyl | COC(=O)C(O)C(=O)OCO | COC(=O)C(O)[C]=O + [O]CO | 412 |
| carbamoyl | NC(=O)C(O)C(=O)OCO | NC(=O)C(O)[C]=O + [O]CO | 414 |
| tert-butyl | CC(C)(C)C(O)C(=O)OCO | CC(C)(C)C(O)[C]=O + [O]CO | 414 |
| hydroxy | O=C(OCO)C(O)O | O=[C]C(O)O + [O]CO | 415 |
| acetoxy | CC(=O)OC(O)C(=O)OCO | CC(=O)OC(O)[C]=O + [O]CO | 416 |
| mercapto | O=C(OCO)C(O)S | O=[C]C(O)S + [O]CO | 418 |
| methylthio | CSC(O)C(=O)OCO | CSC(O)[C]=O + [O]CO | 418 |
| ethynyl | C#CC(O)C(=O)OCO | C#CC(O)[C]=O + [O]CO | 419 |
| amino | NC(O)C(=O)OCO | NC(O)[C]=O + [O]CO | 419 |
| hydroxymethyl | O=C(OCO)C(O)CO | O=[C]C(O)CO + [O]CO | 419 |
| ethyl | CCC(O)C(=O)OCO | CCC(O)[C]=O + [O]CO | 420 |
| isopropyl | CC(C)C(O)C(=O)OCO | CC(C)C(O)[C]=O + [O]CO | 421 |
| aminomethyl | NCC(O)C(=O)OCO | NCC(O)[C]=O + [O]CO | 421 |
| phenyl | O=C(OCO)C(O)c1ccccc1 | O=[C]C(O)c1ccccc1 + [O]CO | 421 |
| cyclopropyl | O=C(OCO)C(O)C1CC1 | O=[C]C(O)C1CC1 + [O]CO | 421 |
| bromo | O=C(OCO)C(O)Br | O=[C]C(O)Br + [O]CO | 422 |
| methylsulfonyl | CS(=O)(=O)C(O)C(=O)OCO | CS(=O)(=O)C(O)[C]=O + [O]CO | 424 |
| benzyl | O=C(OCO)C(O)Cc1ccccc1 | O=[C]C(O)Cc1ccccc1 + [O]CO | 424 |
| cyano | N#CC(O)C(=O)OCO | N#CC(O)[C]=O + [O]CO | 424 |

| substituent | molecule | product | bond dissociation enthalpy (kJ/mol) |
| --- | --- | --- | --- |
| chloromethyl | ClCCc1cccc(C2CC2)c1 | ClCCc1c[c]cc(C2CC2)c1 + [H] | 468 |
| ethyl | CCCc1cccc(C2CC2)c1 | CCCc1c[c]cc(C2CC2)c1 + [H] | 470 |
| H | Cc1cccc(C2CC2)c1 | Cc1c[c]cc(C2CC2)c1 + [H] | 470 |
| methyl | CCc1cccc(C2CC2)c1 | CCc1c[c]cc(C2CC2)c1 + [H] | 470 |
| 4-methylphenyl | Cc1ccc(Cc2cccc(C3CC3)c2)cc1 | Cc1ccc(Cc2c[c]cc(C3CC3)c2)cc1 + [H] | 470 |
| allyl | C=CCCc1cccc(C2CC2)c1 | C=CCCc1c[c]cc(C2CC2)c1 + [H] | 470 |
| carboxymethyl | O=C(O)CCc1cccc(C2CC2)c1 | O=C(O)CCc1c[c]cc(C2CC2)c1 + [H] | 470 |
| hydroxymethyl | OCCc1cccc(C2CC2)c1 | OCCc1c[c]cc(C2CC2)c1 + [H] | 470 |
| fluoromethyl | FCCc1cccc(C2CC2)c1 | FCCc1c[c]cc(C2CC2)c1 + [H] | 471 |
| difluoromethyl | FC(F)Cc1cccc(C2CC2)c1 | FC(F)Cc1c[c]cc(C2CC2)c1 + [H] | 471 |